Conformers (computed, isolated molecules, atoms numbered as in the SMILES, hydrogens last, ±0.4 kJ/mol)

**CC[C@H]1[C@@H]2CCCC[C@]12C(=O)c1cnc(N(N)CC)cc1Cl**

| conformer | shape | energy above the lowest (kJ/mol) |
| --- | --- | --- |
| 1 | C1-C2-C3-C4 -156°; C8-C9-C10-O11 -50°; C9-C10-C12-C13 132°; N14-C15-N16-N17 166°; C15-N16-N17-H39 -104° | 0.0 |
| 2 | C1-C2-C3-C4 81°; C8-C9-C10-O11 134°; C9-C10-C12-C13 -37°; N14-C15-N16-N17 13°; C15-N16-N17-H39 36° | 0.1 |
| 3 | C1-C2-C3-C4 -157°; C8-C9-C10-O11 -53°; C9-C10-C12-C13 133°; N14-C15-N16-N17 -12°; C15-N16-N17-H39 79° | 1.3 |
| 4 | C1-C2-C3-C4 82°; C8-C9-C10-O11 148°; C9-C10-C12-C13 130°; N14-C15-N16-N17 173°; C15-N16-N17-H39 -51° | 4.0 |
| 5 | C1-C2-C3-C4 81°; C8-C9-C10-O11 69°; C9-C10-C12-C13 -144°; N14-C15-N16-N17 -13°; C15-N16-N17-H39 -36° | 11.3 |

**N[C@H]1CCC[C@H]([N+](=O)[O-])C1**

| conformer | shape | energy above the lowest (kJ/mol) |
| --- | --- | --- |
| 1 | H11-N1-C2-C3 59°; C5-C6-N7-O8 -62°; N1 on C2 axial; N7 on C6 equatorial | 0.0 |
| 2 | H11-N1-C2-C3 -62°; C5-C6-N7-O8 120°; N1 on C2 axial; N7 on C6 equatorial | 7.3 |
| 3 | H11-N1-C2-C3 59°; C5-C6-N7-O8 -66°; N1 on C2 equatorial; N7 on C6 axial | 7.5 |
| 4 | H11-N1-C2-C3 170°; C5-C6-N7-O8 -93° | 23.6 |
| 5 | H11-N1-C2-C3 67°; C5-C6-N7-O8 110° | 26.5 |

**NCC(=O)[C@H]1C[C@H](C#Cc2nccc3snnc23)CCO1**

| conformer | shape | energy above the lowest (kJ/mol) |
| --- | --- | --- |
| 1 | H22-N1-C2-C3 137°; N1-C2-C3-O4 -9°; C2-C3-C5-C6 -109°; C3 on C5 equatorial; C8 on C7 axial; hydrogen bond N1-H···O4 2.18 Å | 0.0 |
| 2 | H22-N1-C2-C3 58°; N1-C2-C3-O4 -108°; C2-C3-C5-C6 -124°; C3 on C5 equatorial; C8 on C7 axial | 3.8 |
| 3 | H22-N1-C2-C3 -66°; N1-C2-C3-O4 -1°; C2-C3-C5-C6 -169°; C3 on C5 axial; C8 on C7 equatorial | 4.0 |
| 4 | H22-N1-C2-C3 -80°; N1-C2-C3-O4 -126°; C2-C3-C5-C6 -106°; C3 on C5 equatorial; C8 on C7 axial; hydrogen bond N1-H···O21 2.26 Å | 5.3 |
| 5 | H22-N1-C2-C3 -147°; N1-C2-C3-O4 16°; C2-C3-C5-C6 -168°; C3 on C5 axial; C8 on C7 equatorial | 6.4 |

**CC(=O)NC/C(=N/O)c1ccc([N+](=O)[O-])cc1**

| conformer | shape | energy above the lowest (kJ/mol) |
| --- | --- | --- |
| 1 | C1-C2-N4-C5 178°; C2-N4-C5-C6 -114°; N4-C5-C6-N7 -126°; C6-N7-O8-H24 177°; C5-C6-C9-C10 35° | 0.0 |
| 2 | C1-C2-N4-C5 -180°; C2-N4-C5-C6 -115°; N4-C5-C6-N7 -127°; C6-N7-O8-H24 176°; C5-C6-C9-C10 -143° | 0.0 |
| 3 | C1-C2-N4-C5 -180°; C2-N4-C5-C6 -115°; N4-C5-C6-N7 -128°; C6-N7-O8-H24 176°; C5-C6-C9-C10 35° | 0.2 |
| 4 | C1-C2-N4-C5 172°; C2-N4-C5-C6 -81°; N4-C5-C6-N7 -47°; C6-N7-O8-H24 -176°; C5-C6-C9-C10 130° | 4.2 |

**CC(=O)NC/C(=N\O)c1ccc([N+](=O)[O-])cc1**

| conformer | shape | energy above the lowest (kJ/mol) |
| --- | --- | --- |
| 1 | C1-C2-N4-C5 -176°; C2-N4-C5-C6 100°; N4-C5-C6-N7 68°; C6-N7-O8-H24 179°; C5-C6-C9-C10 28° | 0.0 |
| 2 | C1-C2-N4-C5 177°; C2-N4-C5-C6 -98°; N4-C5-C6-N7 -67°; C6-N7-O8-H24 -179°; C5-C6-C9-C10 152° | 0.0 |
| 3 | C1-C2-N4-C5 176°; C2-N4-C5-C6 120°; N4-C5-C6-N7 123°; C6-N7-O8-H24 179°; C5-C6-C9-C10 -22° | 6.7 |

**Cc1c[nH]nc1C[C@](S)(O[Si](C)(C)C)C(N)=O**

| conformer | shape | energy above the lowest (kJ/mol) |
| --- | --- | --- |
| 1 | N5-C6-C7-C8 -78°; C6-C7-C8-S9 176°; C7-C8-S9-H25 174°; C7-C8-O10-Si11 71°; C8-O10-Si11-C12 -33° | 0.0 |
| 2 | N5-C6-C7-C8 -83°; C6-C7-C8-S9 74°; C7-C8-S9-H25 -35°; C7-C8-O10-Si11 117°; C8-O10-Si11-C12 76° | 3.9 |
| 3 | N5-C6-C7-C8 78°; C6-C7-C8-S9 -71°; C7-C8-S9-H25 30°; C7-C8-O10-Si11 -154°; C8-O10-Si11-C12 -138° | 9.8 |
| 4 | N5-C6-C7-C8 10°; C6-C7-C8-S9 180°; C7-C8-S9-H25 72°; C7-C8-O10-Si11 46°; C8-O10-Si11-C12 172° | 10.0 |
| 5 | N5-C6-C7-C8 -95°; C6-C7-C8-S9 59°; C7-C8-S9-H25 166°; C7-C8-O10-Si11 -166°; C8-O10-Si11-C12 -18° | 12.2 |